Reaction enthalpies from bond strengths (calculated, isolated molecules, 298.15 K, bond dissociation enthalpies in kJ/mol, machine-learned potential, ±2 kJ/mol)

CSc1cc(C(=O)O)on1 + ClCl (chlorine) -> CSc1noc(C(=O)O)c1Cl + Cl (hydrogen chloride): ΔH -98.3 kJ/mol
  broken: C-H in CSc1cc(C(=O)O)on1 514.0, Cl-Cl in ClCl (chlorine) 242.0
  formed: C-Cl in CSc1noc(C(=O)O)c1Cl 423.2, H-Cl in Cl (hydrogen chloride) 431.1